Bond dissociation enthalpies (computed, isolated molecules, 298.15 K, some bonds left out, machine-learned potential, ±0.6 kcal/mol)

FC(F)(F)OC1CC1Cl

| bond | radicals formed | bond dissociation enthalpy (kcal/mol) |
| --- | --- | --- |
| C-F | [F] + F[C](F)OC1CC1Cl | 128.3 |
| C-H | FC(F)(F)OC1[CH]C1Cl + [H] | 109.8 |
| C-H | FC(F)(F)O[C]1CC1Cl + [H] | 107.8 |
| C-H | FC(F)(F)OC1C[C]1Cl + [H] | 106.5 |
| C-O | [O]C(F)(F)F + ClC1[CH]C1 | 104.6 |
| C-Cl | FC(F)(F)OC1[CH]C1 + [Cl] | 90.7 |

COC(=O)c1cccc2c([N+](=O)[O-])nnnc12

| bond | radicals formed | bond dissociation enthalpy (kcal/mol) |
| --- | --- | --- |
| C-H | COC(=O)c1[c]ccc2c([N+](=O)[O-])nnnc12 + [H] | 114.6 |
| C-H | COC(=O)c1cc[c]c2c([N+](=O)[O-])nnnc12 + [H] | 114.6 |
| C-H | COC(=O)c1c[c]cc2c([N+](=O)[O-])nnnc12 + [H] | 113.8 |
| C-C | CO[C]=O + O=[N+]([O-])c1nnnc2[c]cccc12 | 104.8 |
| C-H | [CH2]OC(=O)c1cccc2c([N+](=O)[O-])nnnc12 + [H] | 99.8 |
| C-O | C[O] + O=[C]c1cccc2c([N+](=O)[O-])nnnc12 | 93.8 |
| C-O | [CH3] + [O]C(=O)c1cccc2c([N+](=O)[O-])nnnc12 | 87.8 |

O=C(O)N1CC1

| bond | radicals formed | bond dissociation enthalpy (kcal/mol) |
| --- | --- | --- |
| C-O | O=[C]N1CC1 + [OH] | 106.7 |
| O-H | [O]C(=O)N1CC1 + [H] | 106.0 |
| C-H | O=C(O)N1[CH]C1 + [H] | 103.2 |
| C-N | O=[C]O + C1C[N]1 | 85.3 |

CC(=O)c1cccc(S(=O)(=O)NCC(N)=O)c1

| bond | radicals formed | bond dissociation enthalpy (kcal/mol) |
| --- | --- | --- |
| C-H | CC(=O)c1cc[c]c(S(=O)(=O)NCC(N)=O)c1 + [H] | 115.2 |
| C-H | CC(=O)c1[c]c(S(=O)(=O)NCC(N)=O)ccc1 + [H] | 113.4 |
| C-H | CC(=O)c1c[c]cc(S(=O)(=O)NCC(N)=O)c1 + [H] | 113.3 |
| N-H | CC(=O)c1cccc(S(=O)(=O)NCC([NH])=O)c1 + [H] | 112.5 |
| C-H | CC(=O)c1[c]ccc(S(=O)(=O)NCC(N)=O)c1 + [H] | 112.4 |
| N-H | CC(=O)c1cccc(S(=O)(=O)[N]CC(N)=O)c1 + [H] | 103.2 |
| C-N | CC(=O)c1cccc(S(=O)(=O)NC[C]=O)c1 + [NH2] | 101.7 |
| C-C | C[C]=O + NC(=O)CNS(=O)(=O)c1c[c]ccc1 | 98.9 |
| C-H | [CH2]C(=O)c1cccc(S(=O)(=O)NCC(N)=O)c1 + [H] | 96.8 |
| C-N | CC(=O)c1cccc(S([NH])(=O)=O)c1 + [CH2]C(N)=O | 88.1 |
| C-H | CC(=O)c1cccc(S(=O)(=O)N[CH]C(N)=O)c1 + [H] | 87.6 |
| C-S | CC(=O)c1c[c]ccc1 + NC(=O)CN[S](=O)=O | 86.3 |
| C-C | [CH3] + NC(=O)CNS(=O)(=O)c1cccc([C]=O)c1 | 86.3 |
| C-C | [CH2]NS(=O)(=O)c1cccc(C(C)=O)c1 + N[C]=O | 84.4 |
| N-S | CC(=O)c1cccc([S](=O)=O)c1 + [NH]CC(N)=O | 74.1 |

O=C(COc1ccccc1)NO

| bond | radicals formed | bond dissociation enthalpy (kcal/mol) |
| --- | --- | --- |
| C-H | O=C(COc1cc[c]cc1)NO + [H] | 113.9 |
| C-H | O=C(COc1[c]cccc1)NO + [H] | 112.8 |
| C-H | O=C(COc1c[c]ccc1)NO + [H] | 112.8 |
| C-O | [O]CC(=O)NO + [c]1ccccc1 | 101.4 |
| C-H | O=C([CH]Oc1ccccc1)NO + [H] | 90.3 |
| N-H | O=C(COc1ccccc1)[N]O + [H] | 88.2 |
| O-H | [O]NC(=O)COc1ccccc1 + [H] | 81.5 |
| C-N | O=[C]COc1ccccc1 + [NH]O | 80.1 |
| N-O | [NH]C(=O)COc1ccccc1 + [OH] | 72.7 |
| C-O | [CH2]C(=O)NO + [O]c1ccccc1 | 61.8 |

C=CC(NC(C)=O)SC#N

| bond | radicals formed | bond dissociation enthalpy (kcal/mol) |
| --- | --- | --- |
| C-H | [CH]=CC(NC(C)=O)SC#N + [H] | 112.4 |
| C-H | C=[C]C(NC(C)=O)SC#N + [H] | 110.8 |
| N-H | C=CC([N]C(C)=O)SC#N + [H] | 108.8 |
| C-S | C=CC([S])NC(C)=O + [C]#N | 103.1 |
| C-H | [CH2]C(=O)NC(C=C)SC#N + [H] | 98.3 |
| C-N | C=CC([NH])SC#N + C[C]=O | 97.0 |
| C-C | [CH]=C + CC(=O)N[CH]SC#N | 94.3 |
| C-C | C=CC(N[C]=O)SC#N + [CH3] | 90.7 |
| C-H | C=C[C](NC(C)=O)SC#N + [H] | 86.0 |
| C-N | C=C[CH]SC#N + CC([NH])=O | 80.9 |
| C-S | C=C[CH]NC(C)=O + N#C[S] | 51.6 |

CC(C)c1cccc(C=CCS)c1

| bond | radicals formed | bond dissociation enthalpy (kcal/mol) |
| --- | --- | --- |
| C-C | CC(C)c1c[c]ccc1 + [CH]=CCS | 117.0 |
| C-H | CC(C)c1c[c]cc(C=CCS)c1 + [H] | 112.5 |
| C-H | CC(C)c1cc[c]c(C=CCS)c1 + [H] | 112.4 |
| C-H | CC(C)c1[c]ccc(C=CCS)c1 + [H] | 112.3 |
| C-H | CC(C)c1[c]c(C=CCS)ccc1 + [H] | 111.9 |
| C-H | CC(C)c1cccc(C=[C]CS)c1 + [H] | 109.6 |
| C-H | CC(C)c1cccc([C]=CCS)c1 + [H] | 104.3 |
| C-H | [CH2]C(C)c1cccc(C=CCS)c1 + [H] | 101.5 |
| C-C | C[CH]C + SCC=Cc1c[c]ccc1 | 100.8 |
| C-C | [CH]=Cc1cccc(C(C)C)c1 + [CH2]S | 95.4 |
| S-H | CC(C)c1cccc(C=CC[S])c1 + [H] | 87.7 |
| C-H | C[C](C)c1cccc(C=CCS)c1 + [H] | 86.8 |
| C-H | CC(C)c1cccc(C=C[CH]S)c1 + [H] | 78.9 |
| C-C | [CH3] + C[CH]c1cccc(C=CCS)c1 | 76.5 |
| C-S | [CH2]C=Cc1cccc(C(C)C)c1 + [SH] | 56.1 |

COC(=O)c1cccc(C=CCC(C)=O)c1

| bond | radicals formed | bond dissociation enthalpy (kcal/mol) |
| --- | --- | --- |
| C-C | COC(=O)c1c[c]ccc1 + [CH]=CCC(C)=O | 117.1 |
| C-H | COC(=O)c1[c]ccc(C=CCC(C)=O)c1 + [H] | 114.0 |
| C-H | COC(=O)c1[c]c(C=CCC(C)=O)ccc1 + [H] | 113.0 |
| C-H | COC(=O)c1c[c]cc(C=CCC(C)=O)c1 + [H] | 112.8 |
| C-H | COC(=O)c1cc[c]c(C=CCC(C)=O)c1 + [H] | 112.5 |
| C-H | COC(=O)c1cccc(C=[C]CC(C)=O)c1 + [H] | 108.7 |
| C-C | CO[C]=O + CC(=O)CC=Cc1c[c]ccc1 | 107.9 |
| C-H | COC(=O)c1cccc([C]=CCC(C)=O)c1 + [H] | 104.7 |
| C-O | C[O] + CC(=O)CC=Cc1cccc([C]=O)c1 | 100.5 |
| C-H | [CH2]OC(=O)c1cccc(C=CCC(C)=O)c1 + [H] | 99.1 |
| C-H | [CH2]C(=O)CC=Cc1cccc(C(=O)OC)c1 + [H] | 96.4 |
| C-C | [CH]=Cc1cccc(C(=O)OC)c1 + [CH2]C(C)=O | 95.1 |
| C-O | [CH3] + CC(=O)CC=Cc1cccc(C([O])=O)c1 | 87.5 |
| C-C | COC(=O)c1cccc(C=CC[C]=O)c1 + [CH3] | 84.5 |
| C-H | COC(=O)c1cccc(C=C[CH]C(C)=O)c1 + [H] | 76.6 |
| C-C | [CH2]C=Cc1cccc(C(=O)OC)c1 + C[C]=O | 64.3 |